Proton affinities, calculated (isolated molecules, 298.15 K, from a machine-learned potential, ±0.5 kcal/mol)

CSC=NOC(=O)CCF

ion formed	atom	proton affinity (kcal/mol)
CSC=[NH+]OC(=O)CCF	N	212.8
CSC=NOC(=[OH+])CCF	O	204.7
CSC=N[OH+]C(=O)CCF	O	185.5
C[SH+]C=NOC(=O)CCF	S	184.4

CC(=O)OCC=NCC(F)(F)F

ion formed	atom	proton affinity (kcal/mol)
CC(=O)OCC=[NH+]CC(F)(F)F	N	214.3